# Enthalpies of isomers (computed, gas phase, 298.15 K, machine-learned potential, ±0.3 kcal/mol)

## C10H12N4O4

| isomer | relative enthalpy (kcal/mol) |
| --- | --- |
| O=C[C@H]1CC[C@H]([N+](=O)[O-])c2c(ncnc2NO)C1 | 0.1 |
| O=C[C@H]1CC[C@@H]([N+](=O)[O-])c2c(ncnc2NO)C1 | 0.0 |

## C11H19BF3N3O4S

| isomer | relative enthalpy (kcal/mol) |
| --- | --- |
| O=C(OB(O)O)[C@H]1CCCN[C@H]1S[C@@]1(F)CN[C@@H](C(F)F)NC1 | 5.3 |
| O=C(OB(O)O)[C@H]1CCCN[C@@H]1S[C@@]1(F)CN[C@H](C(F)F)NC1 | 0.6 |
| O=C(OB(O)O)[C@H]1CCCN[C@H]1S[C@@]1(F)CN[C@H](C(F)F)NC1 | 0.0 |

## C12H20F2NO2P

| isomer | relative enthalpy (kcal/mol) |
| --- | --- |
| CC(=O)[C@H]1CN(C(C)=O)C[C@@]1(P(C)C)C(C)(F)F | 0.1 |
| CC(=O)[C@H]1CN(C(C)=O)C[C@]1(P(C)C)C(C)(F)F | 0.0 |